# Electron affinities of radicals, calculated (gas phase, 298.15 K, ±2 kJ/mol)

radical: anion; electron affinity (kJ/mol)
O=C[C]1CCC(=O)C(C(=O)O)C1: O=C[C-]1CCC(=O)C(C(=O)O)C1; 239
O=CC1CCC(=O)[C](C(=O)O)C1: O=CC1CCC(=O)[C-](C(=O)O)C1; 318
[O]C(=O)C1CC(C=O)CCC1=O: O=CC1CCC(=O)C(C(=O)[O-])C1; 401